## Heats of reaction, computed (gas phase, 298.15 K, from a machine-learned potential, ±0.7 kcal/mol)

reaction	reaction enthalpy (kcal/mol)	ΔG (kcal/mol)
N#CC(O)C(=O)OCC(N)=O + methane (C) ⇌ CC(=O)OCC(N)=O + N#CCO	1.9	-1.7
N#CC(O)C(=O)OCCc1ccccc1 + chlorine (ClCl) ⇌ N#CC(O)C(=O)OCC(Cl)c1ccccc1 + hydrogen chloride (Cl)	-28.8	-27.9
N#CC(O)C(=O)OCF + water (O) ⇌ NC(=O)C(O)C(=O)OCF	-25.5	-13.3
N#CC(O)C(=O)OCN ⇌ N#CC(=O)C(=O)OCN + hydrogen ([H][H])	27.1	18.1
N#CC(O)C(=O)OCO + chlorine (ClCl) ⇌ N#CC(O)C(=O)OC(O)Cl + hydrogen chloride (Cl)	-28.2	-27.4
N#CC(O)C(=O)OC[N+](=O)[O-] + water (O) ⇌ N#CC(O)C(=O)O + O=[N+]([O-])CO	-1.5	-3.3
N#CC(O)C(=O)OCc1ccccc1 ⇌ N#CC(=O)C(=O)OCc1ccccc1 + hydrogen ([H][H])	27.1	18.1
N#CCOC(=O)C(O)C#N + chlorine (ClCl) ⇌ N#CC(Cl)OC(=O)C(O)C#N + hydrogen chloride (Cl)	-22.5	-21.8